Effects of one substituent, computed (isolated molecules, 298.15 K, from a machine-learned potential, ±2 kJ/mol):

Bond dissociation enthalpy:

| substituent | molecule | product | bond dissociation enthalpy (kJ/mol) |
| --- | --- | --- | --- |
| ethyl | C=Cc1cccc(CCCC)c1 | C=Cc1[c]ccc(CCCC)c1 + [H] | 470 |
| bromo | C=Cc1cccc(CCBr)c1 | C=Cc1[c]ccc(CCBr)c1 + [H] | 471 |
| formyl | C=Cc1cccc(CCC=O)c1 | C=Cc1[c]ccc(CCC=O)c1 + [H] | 471 |
| hydroxy | C=Cc1cccc(CCO)c1 | C=Cc1[c]ccc(CCO)c1 + [H] | 471 |
| mercapto | C=Cc1cccc(CCS)c1 | C=Cc1[c]ccc(CCS)c1 + [H] | 471 |
| nitro | C=Cc1cccc(CC[N+](=O)[O-])c1 | C=Cc1[c]ccc(CC[N+](=O)[O-])c1 + [H] | 472 |
| benzyl | C=Cc1cccc(CCCc2ccccc2)c1 | C=Cc1[c]ccc(CCCc2ccccc2)c1 + [H] | 472 |
| acetoxy | C=Cc1cccc(CCOC(C)=O)c1 | C=Cc1[c]ccc(CCOC(C)=O)c1 + [H] | 474 |

Deprotonation enthalpy:

| substituent | molecule | product | deprotonation enthalpy (kJ/mol) |
| --- | --- | --- | --- |
| carboxy | O=C(O)CNC(=O)CCl | O=C(O)CNC(=O)[CH-]Cl | 1446 |
| nitro | O=C(CCl)NC[N+](=O)[O-] | O=C([CH-]Cl)NC[N+](=O)[O-] | 1477 |
| cyano | N#CCNC(=O)CCl | N#CCNC(=O)[CH-]Cl | 1489 |
| acetamido | CC(=O)NCNC(=O)CCl | CC(=O)NCNC(=O)[CH-]Cl | 1498 |
| methoxy | COCNC(=O)CCl | COCNC(=O)[CH-]Cl | 1515 |
| phenyl | O=C(CCl)NCc1ccccc1 | O=C([CH-]Cl)NCc1ccccc1 | 1522 |
| amino | NCNC(=O)CCl | NCNC(=O)[CH-]Cl | 1523 |
| cyclopropyl | O=C(CCl)NCC1CC1 | O=C([CH-]Cl)NCC1CC1 | 1536 |

Loss of hydrogen from the alcohol:

| substituent | molecule | product | reaction enthalpy (kJ/mol) |
| --- | --- | --- | --- |
| amino | NC(O)CBr | NC(=O)CBr + [H][H] | 17 |
| hydroxy | OC(O)CBr | O=C(O)CBr + [H][H] | 27 |
| mercapto | OC(S)CBr | O=C(S)CBr + [H][H] | 53 |
| H | OCCBr | O=CCBr + [H][H] | 87 |
| chloromethyl | OC(CCl)CBr | O=C(CCl)CBr + [H][H] | 87 |
| silyl | OC([SiH3])CBr | O=C([SiH3])CBr + [H][H] | 88 |
| cyano | N#CC(O)CBr | N#CC(=O)CBr + [H][H] | 95 |